Torsional energies (computed, isolated molecules, the rest relaxed at each angle, atoms numbered as in the SMILES, hydrogens last, ±0.1 kcal/mol)

C[C@@H](C#N)CCl:

C1-C2-C5-Cl6 angle (degrees),energy (kcal/mol)
-120,6.3
-60,0.7
0,5.5
60,0.0
120,3.9
180,0.8

C=CC1=NNCC1:

C1-C2-C3-N4 angle (degrees),energy (kcal/mol)
-120,5.8
-60,5.2
0,3.2
60,5.2
120,5.8
180,0.0

O=Cc1ccn[nH]1:

O1-C2-C3-C4 angle (degrees),energy (kcal/mol)
-120,6.4
-60,8.0
0,2.8
60,8.0
120,6.4
180,0.0